**Enthalpies of homolysis, calculated (isolated molecules, 298.15 K, some bonds left out, ±0.5 kcal/mol)**

COC1CC1C(N)=O

bond	radicals formed	enthalpy of homolysis (kcal/mol)
C-O	C[O] (methoxy radical) + NC(=O)C1[CH]C1	95.1
C-H	[CH2]OC1CC1C(N)=O + [H] (hydrogen atom)	97.0
C-N	COC1CC1[C]=O + [NH2] (amino radical)	98.6
C-C	COC1[CH]C1 + N[C]=O	99.1
C-H	CO[C]1CC1C(N)=O + [H] (hydrogen atom)	104.5
C-H	COC1C[C]1C(N)=O + [H] (hydrogen atom)	107.9
C-H	COC1[CH]C1C(N)=O + [H] (hydrogen atom)	109.6
N-H	COC1CC1C([NH])=O + [H] (hydrogen atom)	111.8

COC1CC1C=NO

bond	radicals formed	enthalpy of homolysis (kcal/mol)
N-O	COC1CC1C=[N] + [OH] (hydroxyl radical)	62.0
O-H	COC1CC1C=N[O] + [H] (hydrogen atom)	84.5
C-O	C[O] (methoxy radical) + ON=CC1[CH]C1	94.4
C-H	[CH2]OC1CC1C=NO + [H] (hydrogen atom)	97.3
C-H	COC1C[C]1C=NO + [H] (hydrogen atom)	97.9
C-H	CO[C]1CC1C=NO + [H] (hydrogen atom)	102.3
C-C	COC1[CH]C1 + [CH]=NO	107.1
C-H	COC1[CH]C1C=NO + [H] (hydrogen atom)	108.7

COC1CC1OCc1ccccc1

bond	radicals formed	enthalpy of homolysis (kcal/mol)
C-H	COC1CC1O[CH]c1ccccc1 + [H] (hydrogen atom)	84.5
C-O	C[O] (methoxy radical) + [CH]1CC1OCc1ccccc1	94.8
C-O	COC1[CH]C1 + [O]Cc1ccccc1	95.0
C-H	[CH2]OC1CC1OCc1ccccc1 + [H] (hydrogen atom)	96.9
C-C	[CH2]OC1CC1OC + [c]1ccccc1 (phenyl radical)	100.3
C-H	CO[C]1CC1OCc1ccccc1 + [H] (hydrogen atom)	103.1
C-H	COC1C[C]1OCc1ccccc1 + [H] (hydrogen atom)	104.0
C-H	COC1[CH]C1OCc1ccccc1 + [H] (hydrogen atom)	109.9
C-H	COC1CC1OCc1[c]cccc1 + [H] (hydrogen atom)	112.6
C-H	COC1CC1OCc1c[c]ccc1 + [H] (hydrogen atom)	112.6
C-H	COC1CC1OCc1cc[c]cc1 + [H] (hydrogen atom)	112.9

COC1CC1S(C)(=O)=O

bond	radicals formed	enthalpy of homolysis (kcal/mol)
C-S	COC1CC1[S](=O)=O + [CH3] (methyl radical)	72.6
C-O	[CH3] (methyl radical) + CS(=O)(=O)C1CC1[O]	75.0
C-S	COC1[CH]C1 + C[S](=O)=O	82.5
C-O	C[O] (methoxy radical) + CS(=O)(=O)C1[CH]C1	95.4
C-H	[CH2]OC1CC1S(C)(=O)=O + [H] (hydrogen atom)	97.7
C-H	CO[C]1CC1S(C)(=O)=O + [H] (hydrogen atom)	103.9
C-H	[CH2]S(=O)(=O)C1CC1OC + [H] (hydrogen atom)	104.5
C-H	COC1C[C]1S(C)(=O)=O + [H] (hydrogen atom)	110.2
C-H	COC1[CH]C1S(C)(=O)=O + [H] (hydrogen atom)	110.6

COC1CC2CCCC21

bond	radicals formed	enthalpy of homolysis (kcal/mol)
C-O	[CH3] (methyl radical) + [O]C1CC2CCCC12	81.2
C-O	C[O] (methoxy radical) + [CH]1CC2CCCC12	87.6
C-H	CO[C]1CC2CCCC12 + [H] (hydrogen atom)	94.7
C-H	[CH2]OC1CC2CCCC21 + [H] (hydrogen atom)	95.9
C-H	COC1CC2CC[CH]C21 + [H] (hydrogen atom)	97.2
C-H	COC1CC2[CH]CCC21 + [H] (hydrogen atom)	97.7
C-H	COC1CC2C[CH]CC21 + [H] (hydrogen atom)	98.1
C-H	COC1[CH]C2CCCC21 + [H] (hydrogen atom)	100.2
C-H	COC1C[C]2CCCC21 + [H] (hydrogen atom)	101.9
C-H	COC1CC2CCC[C]21 + [H] (hydrogen atom)	101.9